A relaxed molecule, calculated positions (bohr). Atoms in the order of the SMILES, hydrogens last

atom	x (bohr)	y (bohr)	z (bohr)
C1	-3.476	-4.789	-3.696
C2	-4.486	-3.072	-2.155
C3	-3.477	-0.455	-1.799
C4	-2.497	-0.044	0.874
C5	-0.073	-1.415	1.549
C6	1.248	0.719	1.897
C7	3.905	1.263	2.616
C8	5.301	2.778	0.649
O9	4.468	3.502	-1.334
O10	7.696	3.256	1.391
C11	-0.956	2.442	1.300
H12	-4.256	-6.671	-3.853
H13	-1.847	-4.342	-4.846
H14	-6.117	-3.584	-1.022
H15	-1.944	-0.108	-3.137
H16	-4.963	0.929	-2.183
H17	-4.021	-0.303	2.243
H18	0.403	-3.397	1.667
H19	4.002	2.332	4.381
H20	4.958	-0.481	2.936
H21	8.463	4.223	0.049
H22	-0.724	3.594	-0.389
H23	-1.614	3.622	2.858

Bonds of each atom but hydrogen, with their lengths:
C1: C2 2.519, H12 2.043, H13 2.044
C2: C1 2.519, C3 2.827, H14 2.051
C3: C2 2.827, C4 2.876, H15 2.064, H16 2.067
C4: C3 2.876, C5 2.865, C11 2.956, H17 2.065
C5: C4 2.865, C6 2.534, H18 2.042
C6: C5 2.534, C7 2.806, C11 2.861
C7: C6 2.806, C8 2.848, H19 2.066, H20 2.062
C8: C7 2.848, O9 2.269, O10 2.552
O9: C8 2.269
O10: C8 2.552, H21 1.823
C11: C4 2.956, C6 2.861, H22 2.058, H23 2.062

Double bonds: C1=C2, C5=C6, C8=O9

SMILES: C=CC[C@H]1C=C(CC(=O)O)C1